Reaction thermochemistry (calculated, gas phase, 298.15 K, ±0.5 to 1.2 kcal/mol)

reaction: reaction enthalpy (kcal/mol) | ΔG (kcal/mol) | log10 K
- CSc1ccnc([N+](=O)[O-])n1 + O[N+](=O)[O-] (nitric acid) → CSc1cc([N+](=O)[O-])nc([N+](=O)[O-])n1 + O (water): -23.7 | -22.3 | 16.4
- O=Cc1cc(CO)[nH]n1 + ClCl (chlorine) → O=Cc1cc(C(O)Cl)[nH]n1 + Cl (hydrogen chloride): -31.3 | -30.4 | 22.3
- OC(c1ccc(OC(F)(F)F)nc1)c1ncc2ncncc2n1 + ClCl (chlorine) → OC(c1cnc(OC(F)(F)F)c(Cl)c1)c1ncc2ncncc2n1 + Cl (hydrogen chloride): -26.1 | -25.3 | 18.6
- NC(=O)CC(O)CCl → NC(=O)CC(=O)CCl + [H][H] (hydrogen): 21.1 | 11.9 | -8.7
- C#CCCC=NO + [H][H] (hydrogen) → C=CCCC=NO: -39.8 | -31.3 | 22.9
- CC(=O)OCNC(=O)OCC(N)=O + O (water) → CC(=O)O (acetic acid) + NC(=O)COC(=O)NCO: 2.2 | 1.2 | -0.9
- O=C=C(O)CCCO + C (methane) → CCCCO (1-butanol) + O=C=CO: 9.6 | 6.4 | -4.7
- NC(=O)C1CC(Br)C(=O)O1 + Cl (hydrogen chloride) → NC(=O)C1CC(Cl)C(=O)O1 + Br (hydrogen bromide): 2.6 | 2.5 | -1.9